Conformers, computed (isolated molecules, atoms numbered as in the SMILES, hydrogens last, ±0.4 kJ/mol)

**C=C[C@@H]1CC[C@@H]2[C@H](Cc3ccncn3)CCCC[C@@H]21**

conformer: shape | ΔE (kJ/mol)
- 1: C1-C2-C3-C4 -2°; C6-C7-C8-C9 58°; C7-C8-C9-C10 -116° | 0.0
- 2: C1-C2-C3-C4 -124°; C6-C7-C8-C9 55°; C7-C8-C9-C10 73° | 0.9
- 3: C1-C2-C3-C4 -7°; C6-C7-C8-C9 170°; C7-C8-C9-C10 112° | 3.1
- 4: C1-C2-C3-C4 -127°; C6-C7-C8-C9 60°; C7-C8-C9-C10 69° | 4.2
- 5: C1-C2-C3-C4 -124°; C6-C7-C8-C9 56°; C7-C8-C9-C10 -122° | 5.1

**C=C[C@@H]1CC[C@H]2[C@@H](Cc3ccncn3)CCCC[C@@H]21**

- 1: C1-C2-C3-C4 -122°; C6-C7-C8-C9 -163°; C7-C8-C9-C10 -112° | 0.0
- 2: C1-C2-C3-C4 -2°; C6-C7-C8-C9 -162°; C7-C8-C9-C10 -110° | 1.3
- 3: C1-C2-C3-C4 -123°; C6-C7-C8-C9 -61°; C7-C8-C9-C10 115° | 4.4
- 4: C1-C2-C3-C4 -123°; C6-C7-C8-C9 -152°; C7-C8-C9-C10 172° | 6.9

**C=C[C@@H]1CC[C@@H]2[C@@H](S[C@H](CCO)B(O)O)CN[C@@H]3CCC[C@@]23CC1**

- 1: C1-C2-C3-C4 -106°; C6-C7-S8-C9 -142°; C7-S8-C9-C10 -180°; S8-C9-C10-C11 166°; C9-C10-C11-O12 54°; C5 on C6 equatorial; S8 on C7 equatorial; C19 on C18 equatorial; C21 on C22 equatorial; C23 on C22 axial | 0.0
- 2: C1-C2-C3-C4 16°; C6-C7-S8-C9 -123°; C7-S8-C9-C10 -76°; S8-C9-C10-C11 -57°; C9-C10-C11-O12 -52°; C5 on C6 equatorial; S8 on C7 equatorial; C19 on C18 equatorial; C21 on C22 equatorial; C23 on C22 axial | 0.0
- 3: C1-C2-C3-C4 -104°; C6-C7-S8-C9 177°; C7-S8-C9-C10 -134°; S8-C9-C10-C11 60°; C9-C10-C11-O12 53°; hydrogen bond O12-H···N17 1.92 Å | 1.1

**C=C[C@@H]1CC[C@@H]2[C@@H](S[C@H](CCO)B(O)O)CN[C@H]3CCC[C@]32CC1**

- 1: C1-C2-C3-C4 -114°; C6-C7-S8-C9 -177°; C7-S8-C9-C10 -174°; S8-C9-C10-C11 -58°; C9-C10-C11-O12 -48° | 0.0
- 2: C1-C2-C3-C4 -109°; C6-C7-S8-C9 -165°; C7-S8-C9-C10 -155°; S8-C9-C10-C11 173°; C9-C10-C11-O12 54°; hydrogen bond O12-H···O14 2.30 Å | 4.8
- 3: C1-C2-C3-C4 129°; C6-C7-S8-C9 -159°; C7-S8-C9-C10 -133°; S8-C9-C10-C11 70°; C9-C10-C11-O12 59°; C5 on C6 axial; S8 on C7 axial; C19 on C18 equatorial; C21 on C22 axial; C23 on C22 equatorial | 7.1
- 4: C1-C2-C3-C4 -118°; C6-C7-S8-C9 -170°; C7-S8-C9-C10 -102°; S8-C9-C10-C11 -67°; C9-C10-C11-O12 -178° | 12.3
- 5: C1-C2-C3-C4 -120°; C6-C7-S8-C9 -165°; C7-S8-C9-C10 -175°; S8-C9-C10-C11 170°; C9-C10-C11-O12 52° | 15.2